# Computed reaction energies (isolated molecules, 298.15 K, ±3 kJ/mol)

| reaction | type | heat of reaction (kJ/mol) | Gibbs energy of reaction (kJ/mol) | log10 K |
| --- | --- | --- | --- | --- |
| O=C(CF)Oc1ccccc1 + ClCl (chlorine) = O=C(CF)Oc1ccc(Cl)cc1 + Cl (hydrogen chloride) | chlorination of the aromatic ring | -120 | -118 | 20.6 |
| O=C(CF)Oc1ccccc1 + O[N+](=O)[O-] (nitric acid) = O=C(CF)Oc1ccc([N+](=O)[O-])cc1 + O (water) | nitration of the aromatic ring with nitric acid | -123 | -117 | 20.4 |
| O=C(CF)Oc1ccccc1 + ClCl (chlorine) = O=C(Oc1ccccc1)C(F)Cl + Cl (hydrogen chloride) | chlorination of a saturated carbon | -112 | -109 | 19.0 |
| O=C(CF)Oc1ccccc1 + O (water) = O=C(O)CF + Oc1ccccc1 (phenol) | hydrolysis of the C(=O)-O bond | -8 | -13 | 2.3 |
| O=C(CF)Oc1ccccc1 + C (methane) = CC(=O)Oc1ccccc1 (phenyl acetate) + CF (fluoromethane) | exchange of groups with methane | 0 | -7 | 1.2 |
| O=C(CF)Oc1ccccc1 + C (methane) = CCF + O=COc1ccccc1 | exchange of groups with methane | 15 | 8 | -1.4 |
| O=C(CF)Oc1ccccc1 + O[N+](=O)[O-] (nitric acid) = O=C(CF)Oc1ccccc1[N+](=O)[O-] + O (water) | nitration of the aromatic ring with nitric acid | -107 | -99 | 17.4 |
| O=C(CF)Oc1ccccc1 + ClCl (chlorine) = O=C(CF)Oc1ccccc1Cl + Cl (hydrogen chloride) | chlorination of the aromatic ring | -118 | -115 | 20.1 |
| O=C(O)C1CC(F)CO1 + C (methane) = CC1CC(F)CO1 + O=CO (formic acid) | exchange of groups with methane | 24 | 13 | -2.3 |
| O=C(O)C1CC(F)CO1 + CO (methanol) = COC(=O)C1CC(F)CO1 + O (water) | esterification with methanol | -17 | -14 | 2.4 |
| O=C(O)C1CC(F)CO1 + ClCl (chlorine) = O=C(O)C1OCC(F)C1Cl + Cl (hydrogen chloride) | chlorination of a saturated carbon | -113 | -110 | 19.3 |
| O=C(O)C1CC(F)CO1 + CN (methylamine) = CNC(=O)C1CC(F)CO1 + O (water) | condensation of the acid with methylamine | -41 | -41 | 7.1 |
| O=C(O)C1CC(F)CO1 + ClCl (chlorine) = O=C(O)C1CC(F)(Cl)CO1 + Cl (hydrogen chloride) | chlorination of a saturated carbon | -123 | -120 | 21.1 |
| O=C(O)C1CC(F)CO1 = FC1CCOC1 + O=C=O (carbon dioxide) | loss of carbon dioxide | -25 | -72 | 12.7 |
| O=C(O)COC(=O)CCl + CN (methylamine) = CNC(=O)COC(=O)CCl + O (water) | condensation of the acid with methylamine | -36 | -34 | 5.9 |
| O=C(O)COC(=O)CCl + ClCl (chlorine) = O=C(O)COC(=O)C(Cl)Cl + Cl (hydrogen chloride) | chlorination of a saturated carbon | -95 | -91 | 16.0 |
| O=C(O)COC(=O)CCl + O (water) = O=C(O)COC(=O)CO + Cl (hydrogen chloride) | exchange of chlorine for hydroxyl | 5 | 7 | -1.3 |
| O=C(O)COC(=O)CCl + C (methane) = CCOC(=O)CCl + O=CO (formic acid) | exchange of groups with methane | 23 | 14 | -2.4 |
| O=C(O)COC(=O)CCl + CO (methanol) = COC(=O)COC(=O)CCl + O (water) | esterification with methanol | -22 | -17 | 3.0 |
| O=C(O)COC(=O)CCl = COC(=O)CCl + O=C=O (carbon dioxide) | loss of carbon dioxide | -33 | -79 | 13.9 |
| O=C(O)COC(=O)CCl + C (methane) = CCCl (chloroethane) + O=COCC(=O)O | exchange of groups with methane | 18 | 10 | -1.8 |
| O=C(O)COC(=O)CCl + O (water) = O=C(O)CCl + O=C(O)CO | hydrolysis of the C(=O)-O bond | 6 | -1 | 0.2 |
| CC#CCC(=O)CCC#N + CO (methanol) = CC#CCC(O)(CCC#N)OC | addition of methanol to the carbonyl group | -46 | 15 | -2.6 |
| CC#CCC(=O)CCC#N + [H][H] (hydrogen) = CC=CCC(=O)CCC#N | hydrogenation of the C#C bond to C=C | -164 | -123 | 21.5 |
| CC#CCC(=O)CCC#N + C (methane) = CC#CCC=O + CCCC#N | exchange of groups with methane | 41 | 31 | -5.5 |
| CC#CCC(=O)CCC#N + C#N (hydrogen cyanide) = CC#CCC(O)(C#N)CCC#N | addition of hydrogen cyanide to the carbonyl group | -50 | 0 | 0.0 |
| CC#CCC(=O)CCC#N + CN (methylamine) = CC#CCC(CCC#N)=NC + O (water) | imine formation with methylamine | -3 | 3 | -0.5 |
| CC#CCC(=O)CCC#N + ClCl (chlorine) = CC#CCC(=O)C(Cl)CC#N + Cl (hydrogen chloride) | chlorination of a saturated carbon | -107 | -101 | 17.7 |
| CC#CCC(=O)CCC#N + O (water) = CC#CCC(O)(O)CCC#N | hydration of the carbonyl group | -32 | 19 | -3.4 |
| CC#CCC(=O)CCC#N + C (methane) = C#CC (propyne) + CCC(=O)CCC#N | exchange of groups with methane | 19 | 17 | -3.0 |